Conformers (calculated, isolated molecules, atoms numbered as in the SMILES, hydrogens last, machine-learned potential, ±0.1 kcal/mol):

COC(=O)[C@H]1C[C@@H]2C[C@H]3CO[C@@H](C)O[C@@H]3C[C@H]21:

| conformer | shape | relative energy (kcal/mol) |
| --- | --- | --- |
| 1 | C1-O2-C3-O4 -2°; O2-C3-C5-C6 170° | 0.00 |
| 2 | C1-O2-C3-O4 0°; O2-C3-C5-C6 172° | 0.00 |
| 3 | C1-O2-C3-O4 1°; O2-C3-C5-C6 112° | 0.76 |
| 4 | C1-O2-C3-O4 0°; O2-C3-C5-C6 -11° | 1.60 |

COC(=O)[C@H]1C[C@@H]2C[C@H]3CO[C@@H](C)O[C@@H]3C[C@@H]21:

| conformer | shape | relative energy (kcal/mol) |
| --- | --- | --- |
| 1 | C1-O2-C3-O4 -1°; O2-C3-C5-C6 172° | 0.00 |
| 2 | C1-O2-C3-O4 0°; O2-C3-C5-C6 -34° | 1.38 |
| 3 | C1-O2-C3-O4 -1°; O2-C3-C5-C6 173° | 1.78 |
| 4 | C1-O2-C3-O4 -1°; O2-C3-C5-C6 172° | 2.24 |

COC(=O)[C@H]1C[C@H]2CC[C@]23CCCC[C@@H]3N1:

| conformer | shape | relative energy (kcal/mol) |
| --- | --- | --- |
| 1 | C1-O2-C3-O4 1°; O2-C3-C5-C6 72°; hydrogen bond N16-H···O4 2.18 Å | 0.00 |
| 2 | C1-O2-C3-O4 0°; O2-C3-C5-C6 61°; hydrogen bond N16-H···O4 2.23 Å | 0.90 |
| 3 | C1-O2-C3-O4 0°; O2-C3-C5-C6 -97° | 2.08 |
| 4 | C1-O2-C3-O4 1°; O2-C3-C5-C6 90°; C3 on C5 equatorial; C8 on C7 axial; C9 on C10 axial; C11 on C10 equatorial; C14 on C15 axial; C9 on C10 equatorial; C7 on C10 axial; N16 on C15 equatorial | 2.45 |
| 5 | C1-O2-C3-O4 0°; O2-C3-C5-C6 -108° | 2.73 |